Calculated reaction energies (isolated molecules, 298.15 K, ±2 to 5 kJ/mol)

reaction	type	heat of reaction (kJ/mol)	ΔG (kJ/mol)
CCc1ccncc1C(=O)CCl + hydrogen chloride, Cl = CCc1ccncc1C(C)=O + chlorine, ClCl	reverse of the chlorination of a saturated carbon	101.4	98.9
CCc1ccnc(Cl)c1C(C)=O + hydrogen chloride, Cl = CCc1ccncc1C(C)=O + chlorine, ClCl	reverse of the chlorination of the aromatic ring	117.7	118.2
CC(=O)c1cnccc1C(C)Cl + hydrogen chloride, Cl = CCc1ccncc1C(C)=O + chlorine, ClCl	reverse of the chlorination of a saturated carbon	123.1	120.1
ethane, CC + CCc1ccncc1C=O = CCc1ccncc1C(C)=O + methane, C	reverse of the exchange of groups with methane	-32.6	-28.6
CCc1ccncc1C(C)(O)OC = CCc1ccncc1C(C)=O + methanol, CO	reverse of the addition of methanol to the carbonyl group	26.2	-29.9
CCc1ccncc1C(C)O = CCc1ccncc1C(C)=O + hydrogen, [H][H]	reverse of the hydrogenation of the C=O bond	53.6	17.9
CCc1ccncc1C(C)=NO + water, O = CCc1ccncc1C(C)=O + hydroxylamine, NO	reverse of the oxime formation	44.4	39.3
CCc1cc([N+](=O)[O-])ncc1C(C)=O + water, O = CCc1ccncc1C(C)=O + nitric acid, O[N+](=O)[O-]	reverse of the nitration of the aromatic ring with nitric acid	117.1	112.0
CC(C)c1ccc2ccc(C(C)(O)C#N)nc2c1 = CC(=O)c1ccc2ccc(C(C)C)cc2n1 + hydrogen cyanide, C#N	reverse of the addition of hydrogen cyanide to the carbonyl group	44.8	-5.2
CC(C)c1ccc2ccc(C(=O)CCl)nc2c1 + hydrogen chloride, Cl = CC(=O)c1ccc2ccc(C(C)C)cc2n1 + chlorine, ClCl	reverse of the chlorination of a saturated carbon	102.6	99.7
CC(=O)c1cc(Cl)c2ccc(C(C)C)cc2n1 + hydrogen chloride, Cl = CC(=O)c1ccc2ccc(C(C)C)cc2n1 + chlorine, ClCl	reverse of the chlorination of the aromatic ring	122.4	120.2
CC(=O)c1ccc2ccc(C(C)(C)Cl)cc2n1 + hydrogen chloride, Cl = CC(=O)c1ccc2ccc(C(C)C)cc2n1 + chlorine, ClCl	reverse of the chlorination of a saturated carbon	130.4	124.8
CC(C)c1ccc2ccc(C(C)(O)O)nc2c1 = CC(=O)c1ccc2ccc(C(C)C)cc2n1 + water, O	reverse of the hydration of the carbonyl group	19.7	-30.7
CC(=O)c1ccc2ccc(C(C)C)c([N+](=O)[O-])c2n1 + water, O = CC(=O)c1ccc2ccc(C(C)C)cc2n1 + nitric acid, O[N+](=O)[O-]	reverse of the nitration of the aromatic ring with nitric acid	105.4	100.2
CC(=NO)c1ccc2ccc(C(C)C)cc2n1 + water, O = CC(=O)c1ccc2ccc(C(C)C)cc2n1 + hydroxylamine, NO	reverse of the oxime formation	47.5	40.6
CN=C(C)c1ccc2ccc(C(C)C)cc2n1 + water, O = CC(=O)c1ccc2ccc(C(C)C)cc2n1 + methylamine, CN	reverse of the imine formation with methylamine	6.2	1.5
ClC1Cc2nonc21 + hydrogen chloride, Cl = C1Cc2nonc21 + chlorine, ClCl	reverse of the chlorination of a saturated carbon	107.8	108.0
CC(Br)CC1CCC1 + isobutane, CC(C)C = CC(C)(C)C(Br)CC1CCC1 + methane, C	reverse of the exchange of groups with methane	-13.6	-4.4
CC(C)(C)C(Cl)CC1CCC1 + hydrogen bromide, Br = CC(C)(C)C(Br)CC1CCC1 + hydrogen chloride, Cl	reverse of the exchange of bromine for chlorine	-7.6	-6.8
CC(C)(C)C(Br)CC1CC(Cl)C1 + hydrogen chloride, Cl = CC(C)(C)C(Br)CC1CCC1 + chlorine, ClCl	reverse of the chlorination of a saturated carbon	135.3	132.2
CCC(C)CC(Br)C(C)(C)C = CC(C)(C)C(Br)CC1CCC1 + hydrogen, [H][H]	reverse of the opening of the four-membered ring with hydrogen	143.3	112.3
CC(C)(C)C=CC1CCC1 + hydrogen bromide, Br = CC(C)(C)C(Br)CC1CCC1	reverse of the loss of hydrogen bromide	-68.9	-21.8
CC(C)(C)C(Cl)(Br)CC1CCC1 + hydrogen chloride, Cl = CC(C)(C)C(Br)CC1CCC1 + chlorine, ClCl	reverse of the chlorination of a saturated carbon	107.5	103.0
CC(C)(C)C(N)CC1CCC1 + hydrogen bromide, Br = CC(C)(C)C(Br)CC1CCC1 + ammonia, N	reverse of the exchange of bromine for amino	-27.2	-29.4
CCCCCC(Br)C(C)(C)C = CC(C)(C)C(Br)CC1CCC1 + hydrogen, [H][H]	reverse of the opening of the four-membered ring with hydrogen	140.0	111.4
CN(C)C1CC(Cl)C1 = CN(C)C1C=CC1 + hydrogen chloride, Cl	reverse of the addition of hydrogen chloride to the C=C bond	91.2	46.5
CN(C)C1(Cl)C=CC1 + hydrogen chloride, Cl = CN(C)C1C=CC1 + chlorine, ClCl	reverse of the chlorination of a saturated carbon	153.4	150.9
CN(C)C1CCC1O = CN(C)C1C=CC1 + water, O	reverse of the addition of water to the C=C bond	72.5	25.6
CN(C)C1CCC1Cl = CN(C)C1C=CC1 + hydrogen chloride, Cl	reverse of the addition of hydrogen chloride to the C=C bond	94.3	49.5
CN(C)C1CC(Br)C1 = CN(C)C1C=CC1 + hydrogen bromide, Br	reverse of the addition of hydrogen bromide to the C=C bond	98.4	53.7
CN(C)C1CC(O)C1 = CN(C)C1C=CC1 + water, O	reverse of the addition of water to the C=C bond	70.6	23.5
CN(C)C1CCC1Br = CN(C)C1C=CC1 + hydrogen bromide, Br	reverse of the addition of hydrogen bromide to the C=C bond	94.4	49.9
CN(C)C1C=CC1Cl + hydrogen chloride, Cl = CN(C)C1C=CC1 + chlorine, ClCl	reverse of the chlorination of a saturated carbon	131.6	130.9
CP(CN=CC1CCCCOC1)c1c([Si](C)(C)C)cnc(F)c1[N+](=O)[O-] + water, O = CP(CN=CC1CCCCOC1)c1cc(F)ncc1[Si](C)(C)C + nitric acid, O[N+](=O)[O-]	reverse of the nitration of the aromatic ring with nitric acid	74.8	69.4
CP(CN=CC1CCC(Cl)COC1)c1cc(F)ncc1[Si](C)(C)C + hydrogen chloride, Cl = CP(CN=CC1CCCCOC1)c1cc(F)ncc1[Si](C)(C)C + chlorine, ClCl	reverse of the chlorination of a saturated carbon	125.9	123.7
CP(CN=CC1CCCCOC1)c1cc(F)nc(Cl)c1[Si](C)(C)C + hydrogen chloride, Cl = CP(CN=CC1CCCCOC1)c1cc(F)ncc1[Si](C)(C)C + chlorine, ClCl	reverse of the chlorination of the aromatic ring	96.9	94.2
C=NCP(C)c1cc(F)ncc1[Si](C)(C)C + CC1CCCCOC1 = CP(CN=CC1CCCCOC1)c1cc(F)ncc1[Si](C)(C)C + methane, C	reverse of the exchange of groups with methane	-40.7	-24.9
CP(CN=CC1COCCC(Cl)C1)c1cc(F)ncc1[Si](C)(C)C + hydrogen chloride, Cl = CP(CN=CC1CCCCOC1)c1cc(F)ncc1[Si](C)(C)C + chlorine, ClCl	reverse of the chlorination of a saturated carbon	120.0	117.7
CP(CN=CC1CCCCOC1)c1c([Si](C)(C)C)cnc(F)c1Cl + hydrogen chloride, Cl = CP(CN=CC1CCCCOC1)c1cc(F)ncc1[Si](C)(C)C + chlorine, ClCl	reverse of the chlorination of the aromatic ring	84.6	84.8
CP(CN=CC1CCCCOC1)c1cc(F)nc([N+](=O)[O-])c1[Si](C)(C)C + water, O = CP(CN=CC1CCCCOC1)c1cc(F)ncc1[Si](C)(C)C + nitric acid, O[N+](=O)[O-]	reverse of the nitration of the aromatic ring with nitric acid	83.5	78.1
CP(CNCC1CCCCOC1)c1cc(F)ncc1[Si](C)(C)C = CP(CN=CC1CCCCOC1)c1cc(F)ncc1[Si](C)(C)C + hydrogen, [H][H]	reverse of the hydrogenation of the C=N bond	69.2	32.9
N#Cc1ccc(C2OOC2Cl)cc1 + hydrogen chloride, Cl = N#Cc1ccc(C2COO2)cc1 + chlorine, ClCl	reverse of the chlorination of a saturated carbon	132.1	128.2
N#Cc1ccc(C2COO2)cc1Cl + hydrogen chloride, Cl = N#Cc1ccc(C2COO2)cc1 + chlorine, ClCl	reverse of the chlorination of the aromatic ring	112.7	110.1
hydrogen cyanide, C#N + Cc1ccc(C2COO2)cc1 = N#Cc1ccc(C2COO2)cc1 + methane, C	reverse of the exchange of groups with methane	-33.4	-29.0
NC(=O)c1ccc(C2COO2)cc1 = N#Cc1ccc(C2COO2)cc1 + water, O	reverse of the addition of water to the C≡N bond	75.3	27.6
N#Cc1ccc(C2(Cl)COO2)cc1 + hydrogen chloride, Cl = N#Cc1ccc(C2COO2)cc1 + chlorine, ClCl	reverse of the chlorination of a saturated carbon	128.6	124.5
N#Cc1ccc(C2COO2)cc1[N+](=O)[O-] + water, O = N#Cc1ccc(C2COO2)cc1 + nitric acid, O[N+](=O)[O-]	reverse of the nitration of the aromatic ring with nitric acid	95.4	89.1
N#Cc1ccc(C2COO2)c([N+](=O)[O-])c1 + water, O = N#Cc1ccc(C2COO2)cc1 + nitric acid, O[N+](=O)[O-]	reverse of the nitration of the aromatic ring with nitric acid	113.4	104.7
N#Cc1ccc(C2COO2)c(Cl)c1 + hydrogen chloride, Cl = N#Cc1ccc(C2COO2)cc1 + chlorine, ClCl	reverse of the chlorination of the aromatic ring	118.4	116.7
acetone, CC(C)=O + CON1CC1C = CON1CC1CC(C)=O + methane, C	reverse of the exchange of groups with methane	-14.8	-3.8
CON1CC1CC(C)(O)O = CON1CC1CC(C)=O + water, O	reverse of the hydration of the carbonyl group	30.1	-22.0
ethane, CC + CON1CC1CC=O = CON1CC1CC(C)=O + methane, C	reverse of the exchange of groups with methane	-42.9	-40.8
CON1CC1CC(C)=NO + water, O = CON1CC1CC(C)=O + hydroxylamine, NO	reverse of the oxime formation	45.4	36.3
CON1CC1CC(C)(O)C#N = CON1CC1CC(C)=O + hydrogen cyanide, C#N	reverse of the addition of hydrogen cyanide to the carbonyl group	57.1	4.8
CN=C(C)CC1CN1OC + water, O = CON1CC1CC(C)=O + methylamine, CN	reverse of the imine formation with methylamine	-1.2	-7.5
CON1CC1(Cl)CC(C)=O + hydrogen chloride, Cl = CON1CC1CC(C)=O + chlorine, ClCl	reverse of the chlorination of a saturated carbon	113.5	109.3
CON1CC1CC(C)O = CON1CC1CC(C)=O + hydrogen, [H][H]	reverse of the hydrogenation of the C=O bond	60.0	19.4
CC1C=CC(C(C)C)C(Cl)C1 = CC1C=CC(C(C)C)C=C1 + hydrogen chloride, Cl	reverse of the addition of hydrogen chloride to the C=C bond	60.4	14.6
CC1C=CC(Cl)(C(C)C)C=C1 + hydrogen chloride, Cl = CC1C=CC(C(C)C)C=C1 + chlorine, ClCl	reverse of the chlorination of a saturated carbon	136.0	132.5
CC1C=CC(C(C)CCl)C=C1 + hydrogen chloride, Cl = CC1C=CC(C(C)C)C=C1 + chlorine, ClCl	reverse of the chlorination of a saturated carbon	121.7	118.6
CC1C=CC(C(C)C)CC1 = CC1C=CC(C(C)C)C=C1 + hydrogen, [H][H]	reverse of the hydrogenation of the C=C bond	110.7	73.2
CC1C=CC(C(C)C)C(O)C1 = CC1C=CC(C(C)C)C=C1 + water, O	reverse of the addition of water to the C=C bond	34.2	-13.4
CC(C)C1C=CC(C)C(Br)C1 = CC1C=CC(C(C)C)C=C1 + hydrogen bromide, Br	reverse of the addition of hydrogen bromide to the C=C bond	69.5	23.4
CC1C=CC(C(C)C)C(Br)C1 = CC1C=CC(C(C)C)C=C1 + hydrogen bromide, Br	reverse of the addition of hydrogen bromide to the C=C bond	65.6	17.7
CC(C)C1C=CC(C)C(Cl)C1 = CC1C=CC(C(C)C)C=C1 + hydrogen chloride, Cl	reverse of the addition of hydrogen chloride to the C=C bond	61.7	15.7
COc1ccnc(S(=O)(=O)CCl)c1 + hydrogen chloride, Cl = COc1ccnc(S(C)(=O)=O)c1 + chlorine, ClCl	reverse of the chlorination of a saturated carbon	97.4	94.2
COc1cc(S(C)(=O)=O)ncc1[N+](=O)[O-] + water, O = COc1ccnc(S(C)(=O)=O)c1 + nitric acid, O[N+](=O)[O-]	reverse of the nitration of the aromatic ring with nitric acid	89.3	84.3
COc1cc([N+](=O)[O-])nc(S(C)(=O)=O)c1 + water, O = COc1ccnc(S(C)(=O)=O)c1 + nitric acid, O[N+](=O)[O-]	reverse of the nitration of the aromatic ring with nitric acid	113.0	107.3
CS(=O)(=O)c1cc(OCCl)ccn1 + hydrogen chloride, Cl = COc1ccnc(S(C)(=O)=O)c1 + chlorine, ClCl	reverse of the chlorination of a saturated carbon	119.1	116.3
COc1ccnc(S(C)(=O)=O)c1Cl + hydrogen chloride, Cl = COc1ccnc(S(C)(=O)=O)c1 + chlorine, ClCl	reverse of the chlorination of the aromatic ring	90.6	87.6
COc1cc(Cl)nc(S(C)(=O)=O)c1 + hydrogen chloride, Cl = COc1ccnc(S(C)(=O)=O)c1 + chlorine, ClCl	reverse of the chlorination of the aromatic ring	122.5	120.3